Effects of one substituent (computed, isolated molecules, 298.15 K, ±0.5 kcal/mol):

Bond dissociation enthalpy:

substituent	molecule	product	bond dissociation enthalpy (kcal/mol)
methylsulfinyl	COC(=O)COCOCS(C)=O	[CH2]C(=O)OC + CS(=O)COC[O]	77.1
methylthio	COC(=O)COCOCSC	[CH2]C(=O)OC + CSCOC[O]	77.4
carboxymethyl	COC(=O)COCOCCC(=O)O	[CH2]C(=O)OC + [O]COCCC(=O)O	78.6
H	COCOCC(=O)OC	COC[O] + [CH2]C(=O)OC	79.0
trifluoromethyl	COC(=O)COCOCC(F)(F)F	[CH2]C(=O)OC + [O]COCC(F)(F)F	79.9
benzyl	COC(=O)COCOCCc1ccccc1	[CH2]C(=O)OC + [O]COCCc1ccccc1	80.7

Proton affinity:

substituent	molecule	product	proton affinity (kcal/mol)
fluoro	CC(=O)N1CCN(F)CC1	CC(=O)N1CC[NH+](F)CC1	204.0
bromo	CC(=O)N1CCN(Br)CC1	CC(=O)N1CC[NH+](Br)CC1	210.4
amino	CC(=O)N1CCN(N)CC1	CC(=O)N1CC[NH+](N)CC1	219.1
H	CC(=O)N1CCNCC1	CC(=O)N1CC[NH2+]CC1	220.1
phenyl	CC(=O)N1CCN(c2ccccc2)CC1	CC(=O)N1CC[NH+](c2ccccc2)CC1	223.9
methyl	CC(=O)N1CCN(C)CC1	CC(=O)N1CC[NH+](C)CC1	224.4
cyclopropyl	CC(=O)N1CCN(C2CC2)CC1	CC(=O)N1CC[NH+](C2CC2)CC1	224.5
aminomethyl	CC(=O)N1CCN(CN)CC1	CC(=O)N1CC[NH+](CN)CC1	228.5

substituent	molecule	product	proton affinity (kcal/mol)
cyano	CCN1CCN(C#N)CC1	CCN1CC[NH+](C#N)CC1	195.3
mercapto	CCN1CCN(S)CC1	CCN1CC[NH+](S)CC1	217.0
amino	CCN1CCN(N)CC1	CCN1CC[NH+](N)CC1	226.0
phenyl	CCN1CCN(c2ccccc2)CC1	CCN1CC[NH+](c2ccccc2)CC1	230.0
methyl	CCN1CCN(C)CC1	CCN1CC[NH+](C)CC1	231.3
benzyl	CCN1CCN(Cc2ccccc2)CC1	CCN1CC[NH+](Cc2ccccc2)CC1	234.9
isopropyl	CCN1CCN(C(C)C)CC1	CCN1CC[NH+](C(C)C)CC1	235.8
tert-butyl	CCN1CCN(C(C)(C)C)CC1	CCN1CC[NH+](C(C)(C)C)CC1	237.6